## Electron affinities of radicals (computed, isolated molecules, 298.15 K, from a machine-learned potential, ±3 kJ/mol)

radical	anion	electron affinity (kJ/mol)
NS(=O)(=O)[C](S)C(=O)N(C=CF)c1nncn1C(F)(F)F	NS(=O)(=O)[C-](S)C(=O)N(C=CF)c1nncn1C(F)(F)F	320
NS(=O)(=O)C([S])C(=O)N(C=CF)c1nncn1C(F)(F)F	NS(=O)(=O)C([S-])C(=O)N(C=CF)c1nncn1C(F)(F)F	336
[NH]S(=O)(=O)C(S)C(=O)N(C=CF)c1nncn1C(F)(F)F	[NH-]S(=O)(=O)C(S)C(=O)N(C=CF)c1nncn1C(F)(F)F	395